Calculated reaction energies (isolated molecules, 298.15 K, ±0.6 kcal/mol)

reaction: type | heat of reaction (kcal/mol) | Gibbs energy of reaction (kcal/mol)
- O=C(O)CCCC1CC1 + CO (methanol) → COC(=O)CCCC1CC1 + O (water): esterification with methanol | -4.8 | -3.5
- O=C(O)CCCC1CC1 + CN (methylamine) → CNC(=O)CCCC1CC1 + O (water): condensation of the acid with methylamine | -6.0 | -5.2
- O=C(O)CCCC1CC1 → CCCC1CC1 + O=C=O (carbon dioxide): loss of carbon dioxide | -6.1 | -16.8
- O=C(O)CCCC1CC1 + C (methane) → CC(=O)O (acetic acid) + CCCC1CC1: exchange of groups with methane | 3.0 | 0.2
- FC(F)(F)c1ccc(CO[SiH3])cc1 + ClCl (chlorine) → FC(F)(F)c1ccc(CO[SiH3])c(Cl)c1 + Cl (hydrogen chloride): chlorination of the aromatic ring | -29.4 | -28.6
- FC(F)(F)c1ccc(CO[SiH3])cc1 + O[N+](=O)[O-] (nitric acid) → O=[N+]([O-])c1cc(CO[SiH3])ccc1C(F)(F)F + O (water): nitration of the aromatic ring with nitric acid | -22.1 | -20.4
- FC(F)(F)c1ccc(CO[SiH3])cc1 + ClCl (chlorine) → FC(F)(F)c1ccc(CO[SiH3])cc1Cl + Cl (hydrogen chloride): chlorination of the aromatic ring | -26.1 | -25.4
- FC(F)(F)c1ccc(CO[SiH3])cc1 + C (methane) → CO[SiH3] + Cc1ccc(C(F)(F)F)cc1: exchange of groups with methane | 4.1 | 1.1
- CCC(F)C1CO1 + O (water) → CCC(F)C(O)CO: opening of the epoxide with water | -23.3 | -12.2
- CCC(F)C1CO1 + C (methane) → CCC (propane) + FCC1CO1 (fluoromethyloxirane): exchange of groups with methane | 8.1 | 6.5
- CCC(F)C1CO1 + ClCl (chlorine) → CCC(F)C1OC1Cl + Cl (hydrogen chloride): chlorination of a saturated carbon | -29.8 | -29.3
- CCC(F)C1CO1 + ClCl (chlorine) → CC(Cl)C(F)C1CO1 + Cl (hydrogen chloride): chlorination of a saturated carbon | -29.5 | -28.5
- O=NCCCC(=O)O → CCCN=O + O=C=O (carbon dioxide): loss of carbon dioxide | -6.7 | -17.4
- O=NCCCC(=O)O + C (methane) → CCC(=O)O (propionic acid) + CCN=O: exchange of groups with methane | 1.7 | -0.4
- O=NCCCC(=O)O + CO (methanol) → COC(=O)CCCN=O + O (water): esterification with methanol | -5.0 | -3.7
- O=NCCCC(=O)O + ClCl (chlorine) → O=NCC(Cl)CC(=O)O + Cl (hydrogen chloride): chlorination of a saturated carbon | -28.5 | -27.7
- C=CCNC(=O)OCN + [H][H] (hydrogen) → CCCNC(=O)OCN: hydrogenation of the C=C bond | -31.0 | -22.5
- C=CCNC(=O)OCN + O (water) → C=CCNC(=O)O + NCO: hydrolysis of the C(=O)-O bond | 3.2 | 1.9
- C=CCNC(=O)OCN + O (water) → CC(O)CNC(=O)OCN: addition of water to the C=C bond | -14.3 | -3.0
- C=CCNC(=O)OCN + C=CC=C (1,3-butadiene) → NCOC(=O)NCC1CC=CCC1: Diels-Alder reaction with 1,3-butadiene | -40.6 | -25.5